# Bond lengths and angles of COCC(=O)N(C)CS, calculated (isolated molecules, atoms numbered as in the SMILES, hydrogens last)

bond	length (Å)
C1-O2	1.415
O2-C3	1.407
C3-C4	1.527
C4=O5	1.223
C4-N6	1.363
N6-C7	1.453
N6-C8	1.441
C8-S9	1.822
C1-H10	1.093
C1-H11	1.093
C1-H12	1.085
C3-H13	1.090
C3-H14	1.092
C7-H15	1.089
C7-H16	1.092
C7-H17	1.082
C8-H18	1.087
C8-H19	1.084
S9-H20	1.338

angle	value (degrees)
C1-O2-C3	111.8
O2-C3-C4	114.8
C3-C4-O5	119.9
C3-C4-N6	118.3
O5-C4-N6	121.8
C4-N6-C7	123.9
C4-N6-C8	116.2
C7-N6-C8	116.0
N6-C8-S9	114.1